## Enthalpies of homolysis, calculated (gas phase, 298.15 K, from a machine-learned potential, ±0.02 eV)

### CC(C)(CC1CC1)c1ccccc1

bond	radicals formed	enthalpy of homolysis (eV)
C-C	C[C](C)c1ccccc1 + [CH2]C1CC1	3.155
C-C	[CH3] + C[C](CC1CC1)c1ccccc1	3.303
C-H	CC(C)([CH]C1CC1)c1ccccc1 + [H]	4.199
C-C	C[C](C)CC1CC1 + [c]1ccccc1	4.283
C-C	[CH2]C(C)(C)c1ccccc1 + [CH]1CC1	4.291
C-H	[CH2]C(C)(CC1CC1)c1ccccc1 + [H]	4.426
C-H	CC(C)(C[C]1CC1)c1ccccc1 + [H]	4.579
C-H	CC(C)(CC1[CH]C1)c1ccccc1 + [H]	4.710
C-H	CC(C)(CC1CC1)c1[c]cccc1 + [H]	4.823
C-H	CC(C)(CC1CC1)c1c[c]ccc1 + [H]	4.868
C-H	CC(C)(CC1CC1)c1cc[c]cc1 + [H]	4.897

### CC(C)(CC=O)C(=O)O

bond	radicals formed	enthalpy of homolysis (eV)
C-C	C[C](C)C(=O)O + [CH2]C=O	3.143
C-C	[CH3] + C[C](CC=O)C(=O)O	3.509
C-C	[CH2]C(C)(C)C(=O)O + [CH]=O	3.652
C-C	C[C](C)CC=O + O=[C]O	3.862
C-H	CC(C)(C[C]=O)C(=O)O + [H]	3.890
C-H	CC(C)([CH]C=O)C(=O)O + [H]	4.022
C-H	[CH2]C(C)(CC=O)C(=O)O + [H]	4.442
C-O	CC(C)([C]=O)CC=O + [OH]	4.732
O-H	CC(C)(CC=O)C([O])=O + [H]	4.745

### CC(C)(CC=O)C(F)(F)F

bond	radicals formed	enthalpy of homolysis (eV)
C-C	C[C](C)C(F)(F)F + [CH2]C=O	3.485
C-C	[CH2]C(C)(C)C(F)(F)F + [CH]=O	3.608
C-C	[CH3] + C[C](CC=O)C(F)(F)F	3.869
C-H	CC(C)(C[C]=O)C(F)(F)F + [H]	3.872
C-H	CC(C)([CH]C=O)C(F)(F)F + [H]	3.996
C-C	C[C](C)CC=O + F[C](F)F	4.208
C-H	[CH2]C(C)(CC=O)C(F)(F)F + [H]	4.474
C-F	CC(C)(CC=O)[C](F)F + [F]	5.538

### CC(C)(CC=O)C1CC1

bond	radicals formed	enthalpy of homolysis (eV)
C-C	C[C](C)C1CC1 + [CH2]C=O	3.349
C-C	[CH2]C(C)(C)C1CC1 + [CH]=O	3.630
C-C	[CH3] + C[C](CC=O)C1CC1	3.643
C-H	CC(C)(C[C]=O)C1CC1 + [H]	3.827
C-H	CC(C)([CH]C=O)C1CC1 + [H]	3.965
C-C	C[C](C)CC=O + [CH]1CC1	4.072
C-H	[CH2]C(C)(CC=O)C1CC1 + [H]	4.408
C-H	CC(C)(CC=O)[C]1CC1 + [H]	4.574
C-H	CC(C)(CC=O)C1[CH]C1 + [H]	4.697

### CC(C)(CC=O)Cc1ccccc1

bond	radicals formed	enthalpy of homolysis (eV)
C-C	C[C](C)CC=O + [CH2]c1ccccc1	3.231
C-C	C[C](C)Cc1ccccc1 + [CH2]C=O	3.460
C-C	[CH2]C(C)(C)Cc1ccccc1 + [CH]=O	3.640
C-C	[CH3] + C[C](CC=O)Cc1ccccc1	3.762
C-H	CC(C)(C[C]=O)Cc1ccccc1 + [H]	3.845
C-H	CC(C)([CH]C=O)Cc1ccccc1 + [H]	3.961
C-H	CC(C)([CH]c1ccccc1)CC=O + [H]	3.982
C-H	[CH2]C(C)(CC=O)Cc1ccccc1 + [H]	4.431
C-C	[CH2]C(C)(C)CC=O + [c]1ccccc1	4.508
C-H	CC(C)(CC=O)Cc1[c]cccc1 + [H]	4.855
C-H	CC(C)(CC=O)Cc1c[c]ccc1 + [H]	4.873
C-H	CC(C)(CC=O)Cc1cc[c]cc1 + [H]	4.893

### CC(C)(CCN)C(N)=O

bond	radicals formed	enthalpy of homolysis (eV)
C-C	[CH3] + C[C](CCN)C(N)=O	3.441
C-C	C[C](C)C(N)=O + [CH2]CN	3.500
C-C	[CH2]C(C)(C)C(N)=O + [CH2]N	3.543
C-C	C[C](C)CCN + N[C]=O	3.648
C-N	[CH2]CC(C)(C)C(N)=O + [NH2]	3.708
C-H	CC(C)(C[CH]N)C(N)=O + [H]	3.957
C-H	CC(C)([CH]CN)C(N)=O + [H]	4.208
C-N	CC(C)([C]=O)CCN + [NH2]	4.211
N-H	CC(C)(CC[NH])C(N)=O + [H]	4.332
C-H	[CH2]C(C)(CCN)C(N)=O + [H]	4.386
N-H	CC(C)(CCN)C([NH])=O + [H]	4.788

### CC(C)(CCN)Cc1ccccc1

bond	radicals formed	enthalpy of homolysis (eV)
C-C	C[C](C)CCN + [CH2]c1ccccc1	3.214
C-C	[CH2]C(C)(C)Cc1ccccc1 + [CH2]N	3.527
C-N	[CH2]CC(C)(C)Cc1ccccc1 + [NH2]	3.660
C-C	C[C](C)Cc1ccccc1 + [CH2]CN	3.710
C-C	[CH3] + C[C](CCN)Cc1ccccc1	3.731
C-H	CC(C)(C[CH]N)Cc1ccccc1 + [H]	3.961
C-H	CC(C)([CH]c1ccccc1)CCN + [H]	3.984
C-H	CC(C)([CH]CN)Cc1ccccc1 + [H]	4.300
N-H	CC(C)(CC[NH])Cc1ccccc1 + [H]	4.345
C-H	[CH2]C(C)(CCN)Cc1ccccc1 + [H]	4.432
C-C	[CH2]C(C)(C)CCN + [c]1ccccc1	4.501
C-H	CC(C)(CCN)Cc1[c]cccc1 + [H]	4.850
C-H	CC(C)(CCN)Cc1c[c]ccc1 + [H]	4.876
C-H	CC(C)(CCN)Cc1cc[c]cc1 + [H]	4.895

### CC(C)(CCN)S(C)(=O)=O

bond	radicals formed	enthalpy of homolysis (eV)
C-S	CC(C)(CCN)[S](=O)=O + [CH3]	2.986
C-S	C[C](C)CCN + C[S](=O)=O	3.065
C-C	[CH2]C(C)(C)S(C)(=O)=O + [CH2]N	3.518
C-C	[CH3] + C[C](CCN)S(C)(=O)=O	3.733
C-N	[CH2]CC(C)(C)S(C)(=O)=O + [NH2]	3.735
C-C	C[C](C)S(C)(=O)=O + [CH2]CN	3.774
C-H	CC(C)(C[CH]N)S(C)(=O)=O + [H]	3.966
C-H	CC(C)([CH]CN)S(C)(=O)=O + [H]	4.192
N-H	CC(C)(CC[NH])S(C)(=O)=O + [H]	4.369
C-H	[CH2]C(C)(CCN)S(C)(=O)=O + [H]	4.425
C-H	[CH2]S(=O)(=O)C(C)(C)CCN + [H]	4.518